## Conformers, computed (isolated molecules, atoms numbered as in the SMILES, hydrogens last, from a machine-learned potential, ±0.4 kJ/mol)

### O[C@@H](Cl)CCF

conformer: shape | relative energy (kJ/mol)
1: H7-O1-C2-Cl3 -80°; O1-C2-C4-C5 -66°; C2-C4-C5-F6 59° | 0.00
2: H7-O1-C2-Cl3 65°; O1-C2-C4-C5 63°; C2-C4-C5-F6 63° | 1.74
3: H7-O1-C2-Cl3 63°; O1-C2-C4-C5 176°; C2-C4-C5-F6 -61° | 1.96
4: H7-O1-C2-Cl3 61°; O1-C2-C4-C5 -56°; C2-C4-C5-F6 -179° | 7.08
5: H7-O1-C2-Cl3 60°; O1-C2-C4-C5 177°; C2-C4-C5-F6 -175° | 8.31

### OC[C@@H](Cl)CCC1CCC1

1: H11-O1-C2-C3 -58°; O1-C2-C3-Cl4 61°; C2-C3-C5-C6 176°; C3-C5-C6-C7 -176°; C5-C6-C7-C8 68° | 0.00
2: H11-O1-C2-C3 60°; O1-C2-C3-Cl4 -63°; C2-C3-C5-C6 -179°; C3-C5-C6-C7 -57°; C5-C6-C7-C8 -61° | 1.82
3: H11-O1-C2-C3 61°; O1-C2-C3-Cl4 -66°; C2-C3-C5-C6 63°; C3-C5-C6-C7 176°; C5-C6-C7-C8 173° | 2.15
4: H11-O1-C2-C3 61°; O1-C2-C3-Cl4 -67°; C2-C3-C5-C6 62°; C3-C5-C6-C7 173°; C5-C6-C7-C8 -67° | 2.23
5: H11-O1-C2-C3 -57°; O1-C2-C3-Cl4 60°; C2-C3-C5-C6 67°; C3-C5-C6-C7 178°; C5-C6-C7-C8 67° | 2.58

### OC[C@@H](Cl)CCCl

1: H8-O1-C2-C3 64°; O1-C2-C3-Cl4 -64°; C2-C3-C5-C6 177°; C3-C5-C6-Cl7 -63° | 0.00
2: H8-O1-C2-C3 -59°; O1-C2-C3-Cl4 62°; C2-C3-C5-C6 177°; C3-C5-C6-Cl7 -63° | 0.99
3: H8-O1-C2-C3 -61°; O1-C2-C3-Cl4 62°; C2-C3-C5-C6 177°; C3-C5-C6-Cl7 -176° | 4.56
4: H8-O1-C2-C3 -75°; O1-C2-C3-Cl4 177°; C2-C3-C5-C6 176°; C3-C5-C6-Cl7 -63° | 5.55
5: H8-O1-C2-C3 63°; O1-C2-C3-Cl4 -64°; C2-C3-C5-C6 176°; C3-C5-C6-Cl7 -177° | 5.91